## Reaction enthalpies from bond strengths (calculated, isolated molecules, 298.15 K, bond dissociation enthalpies in kJ/mol, from a machine-learned potential, ±2 kJ/mol)

C#CC(=O)C(=O)CN + methane (C) -> methylamine (CN) + C#CC(=O)C(C)=O: ΔH 16.8 kJ/mol
  broken: N-C in C#CC(=O)C(=O)CN 329.7, C-H in methane (C) 438.0
  formed: N-C in methylamine (CN) 352.4, C-H in C#CC(=O)C(C)=O 398.5